**Conformers, computed (gas phase, atoms numbered as in the SMILES, hydrogens last, from a machine-learned potential, ±0.1 kcal/mol)**

**S[SiH2]OCc1ccc(Cl)cc1**

conformer: shape | energy above the lowest (kcal/mol)
- 1: H12-S1-Si2-O3 -66°; S1-Si2-O3-C4 -51°; Si2-O3-C4-C5 -56°; O3-C4-C5-C6 108° | 0.00
- 2: H12-S1-Si2-O3 73°; S1-Si2-O3-C4 -85°; Si2-O3-C4-C5 61°; O3-C4-C5-C6 -109° | 0.49
- 3: H12-S1-Si2-O3 63°; S1-Si2-O3-C4 54°; Si2-O3-C4-C5 -116°; O3-C4-C5-C6 -75° | 0.78
- 4: H12-S1-Si2-O3 -63°; S1-Si2-O3-C4 -57°; Si2-O3-C4-C5 120°; O3-C4-C5-C6 83° | 0.82
- 5: H12-S1-Si2-O3 70°; S1-Si2-O3-C4 62°; Si2-O3-C4-C5 -174°; O3-C4-C5-C6 -119° | 1.15

**[SiH3]CO[SiH2]Oc1ccccc1**

- 1: Si1-C2-O3-Si4 179°; C2-O3-Si4-O5 56°; O3-Si4-O5-C6 68°; Si4-O5-C6-C7 156° | 0.00
- 2: Si1-C2-O3-Si4 97°; C2-O3-Si4-O5 -67°; O3-Si4-O5-C6 -62°; Si4-O5-C6-C7 -172° | 0.08
- 3: Si1-C2-O3-Si4 179°; C2-O3-Si4-O5 -53°; O3-Si4-O5-C6 -60°; Si4-O5-C6-C7 -177° | 0.15
- 4: Si1-C2-O3-Si4 -101°; C2-O3-Si4-O5 -50°; O3-Si4-O5-C6 -62°; Si4-O5-C6-C7 15° | 0.76
- 5: Si1-C2-O3-Si4 -129°; C2-O3-Si4-O5 81°; O3-Si4-O5-C6 -58°; Si4-O5-C6-C7 -54° | 0.98

**[SiH3]OCC1CC1**

- 1: Si1-O2-C3-C4 -179°; O2-C3-C4-C5 -153° | 0.00
- 2: Si1-O2-C3-C4 179°; O2-C3-C4-C5 35° | 0.16
- 3: Si1-O2-C3-C4 -108°; O2-C3-C4-C5 -150° | 0.44

**[SiH3]OCCc1ccccc1**

- 1: Si1-O2-C3-C4 106°; O2-C3-C4-C5 -63°; C3-C4-C5-C6 -85° | 0.00
- 2: Si1-O2-C3-C4 180°; O2-C3-C4-C5 180°; C3-C4-C5-C6 -89° | 0.16
- 3: Si1-O2-C3-C4 161°; O2-C3-C4-C5 -66°; C3-C4-C5-C6 -93° | 0.30
- 4: Si1-O2-C3-C4 165°; O2-C3-C4-C5 -66°; C3-C4-C5-C6 -95° | 0.33
- 5: Si1-O2-C3-C4 101°; O2-C3-C4-C5 -180°; C3-C4-C5-C6 -87° | 0.58